Bond strengths (computed, gas phase, 298.15 K, from a machine-learned potential, ±2 kJ/mol)

O=C(OCc1ccccc1)C(O)C(F)(F)F

bond: radicals formed | bond dissociation enthalpy (kJ/mol)
C-F: O=C(OCc1ccccc1)C(O)[C](F)F + fluorine atom, [F] | 529
O-H: [O]C(C(=O)OCc1ccccc1)C(F)(F)F + hydrogen atom, [H] | 473
C-H: O=C(OCc1[c]cccc1)C(O)C(F)(F)F + hydrogen atom, [H] | 473
C-H: O=C(OCc1c[c]ccc1)C(O)C(F)(F)F + hydrogen atom, [H] | 473
C-H: O=C(OCc1cc[c]cc1)C(O)C(F)(F)F + hydrogen atom, [H] | 473
C-C: [CH2]OC(=O)C(O)C(F)(F)F + phenyl radical, [c]1ccccc1 | 432
C-O: O=[C]C(O)C(F)(F)F + [O]Cc1ccccc1 | 431
C-O: O=C([CH]C(F)(F)F)OCc1ccccc1 + hydroxyl radical, [OH] | 392
C-H: O=C(OCc1ccccc1)[C](O)C(F)(F)F + hydrogen atom, [H] | 379
C-H: O=C(O[CH]c1ccccc1)C(O)C(F)(F)F + hydrogen atom, [H] | 367
C-C: O=[C]OCc1ccccc1 + O[CH]C(F)(F)F | 366
C-O: [O]C(=O)C(O)C(F)(F)F + benzyl radical, [CH2]c1ccccc1 | 341
C-C: O=C([CH]O)OCc1ccccc1 + F[C](F)F | 339

CC(C)CCC(C[N+](=O)[O-])C(C)C

C-H: [CH2]C(C)CCC(C[N+](=O)[O-])C(C)C + hydrogen atom, [H] | 424
C-H: [CH2]C(C)C(CCC(C)C)C[N+](=O)[O-] + hydrogen atom, [H] | 419
C-H: CC(C)[CH]CC(C[N+](=O)[O-])C(C)C + hydrogen atom, [H] | 408
C-H: CC(C)C[CH]C(C[N+](=O)[O-])C(C)C + hydrogen atom, [H] | 404
C-H: CC(C)CCC([CH][N+](=O)[O-])C(C)C + hydrogen atom, [H] | 399
C-H: C[C](C)CCC(C[N+](=O)[O-])C(C)C + hydrogen atom, [H] | 399
C-H: CC(C)CC[C](C[N+](=O)[O-])C(C)C + hydrogen atom, [H] | 397
C-H: C[C](C)C(CCC(C)C)C[N+](=O)[O-] + hydrogen atom, [H] | 395
C-C: CC(C)[CH]CCC(C)C + [CH2][N+](=O)[O-] | 369
C-C: [CH2]C(C)C + [CH2]C(C[N+](=O)[O-])C(C)C | 366
C-C: methyl radical, [CH3] + C[CH]CCC(C[N+](=O)[O-])C(C)C | 365
C-C: isopropyl radical, C[CH]C + [CH2]CC(C[N+](=O)[O-])C(C)C | 361
C-C: C[CH]C(CCC(C)C)C[N+](=O)[O-] + methyl radical, [CH3] | 361
C-C: [CH2]CC(C)C + CC(C)[CH]C[N+](=O)[O-] | 360
C-C: CC(C)CC[CH]C[N+](=O)[O-] + isopropyl radical, C[CH]C | 352
C-N: [CH2]C(CCC(C)C)C(C)C + O=[N+][O-] | 257

Nc1ocnc1C(=O)O

C-N: amino radical, [NH2] + O=C(O)c1[c]ocn1 | 508
C-H: Nc1o[c]nc1C(=O)O + hydrogen atom, [H] | 502
C-C: Nc1[c]nco1 + O=[C]O | 500
O-H: Nc1ocnc1C([O])=O + hydrogen atom, [H] | 468
C-O: Nc1ocnc1[C]=O + hydroxyl radical, [OH] | 463
N-H: [NH]c1ocnc1C(=O)O + hydrogen atom, [H] | 368

CC(=O)NC1=NOCC1

C-N: CC([NH])=O + [C]1=NOCC1 | 473
C-H: [CH2]C(=O)NC1=NOCC1 + hydrogen atom, [H] | 410
C-H: CC(=O)NC1=NO[CH]C1 + hydrogen atom, [H] | 389
N-H: CC(=O)[N]C1=NOCC1 + hydrogen atom, [H] | 388
C-C: methyl radical, [CH3] + O=[C]NC1=NOCC1 | 375
C-H: CC(=O)NC1=NOC[CH]1 + hydrogen atom, [H] | 348
C-N: acetyl radical, C[C]=O + [NH]C1=NOCC1 | 324

O=C(NC(Br)C(=O)O)c1ccccc1

C-H: O=C(NC(Br)C(=O)O)c1c[c]ccc1 + hydrogen atom, [H] | 473
C-H: O=C(NC(Br)C(=O)O)c1cc[c]cc1 + hydrogen atom, [H] | 473
O-H: [O]C(=O)C(Br)NC(=O)c1ccccc1 + hydrogen atom, [H] | 470
C-H: O=C(NC(Br)C(=O)O)c1[c]cccc1 + hydrogen atom, [H] | 465
C-O: O=[C]C(Br)NC(=O)c1ccccc1 + hydroxyl radical, [OH] | 462
N-H: O=C([N]C(Br)C(=O)O)c1ccccc1 + hydrogen atom, [H] | 455
C-C: O=[C]NC(Br)C(=O)O + phenyl radical, [c]1ccccc1 | 433
C-N: O=[C]c1ccccc1 + [NH]C(Br)C(=O)O | 405
C-H: O=C(O)[C](Br)NC(=O)c1ccccc1 + hydrogen atom, [H] | 377
C-N: [NH]C(=O)c1ccccc1 + O=C(O)[CH]Br | 374
C-C: O=C(N[CH]Br)c1ccccc1 + O=[C]O | 358
C-Br: O=C(O)[CH]NC(=O)c1ccccc1 + bromine atom, [Br] | 216

CP(C)N=CC=CC(=O)O

C-H: CP(C)N=CC=[C]C(=O)O + hydrogen atom, [H] | 468
O-H: CP(C)N=CC=CC([O])=O + hydrogen atom, [H] | 458
C-C: [CH]=CC=NP(C)C + O=[C]O | 437
C-H: CP(C)N=C[C]=CC(=O)O + hydrogen atom, [H] | 435
C-C: [CH]=NP(C)C + [CH]=CC(=O)O | 426
C-O: CP(C)N=CC=C[C]=O + hydroxyl radical, [OH] | 423
C-H: [CH2]P(C)N=CC=CC(=O)O + hydrogen atom, [H] | 411
C-H: CP(C)N=[C]C=CC(=O)O + hydrogen atom, [H] | 346
C-P: methyl radical, [CH3] + C[P]N=CC=CC(=O)O | 288
N-P: C[P]C + [N]=CC=CC(=O)O | 287

CN(CS)C(=O)CC(C)(C)C

C-H: [CH2]C(C)(C)CC(=O)N(C)CS + hydrogen atom, [H] | 428
C-H: CN(CS)C(=O)[CH]C(C)(C)C + hydrogen atom, [H] | 398
C-H: CN([CH]S)C(=O)CC(C)(C)C + hydrogen atom, [H] | 391
C-H: [CH2]N(CS)C(=O)CC(C)(C)C + hydrogen atom, [H] | 390
C-N: C[N]CS + CC(C)(C)C[C]=O | 379
C-N: methyl radical, [CH3] + CC(C)(C)CC(=O)[N]CS | 372
S-H: CN(C[S])C(=O)CC(C)(C)C + hydrogen atom, [H] | 370
C-C: CN([C]=O)CS + [CH2]C(C)(C)C | 361
C-C: C[C](C)CC(=O)N(C)CS + methyl radical, [CH3] | 361
C-N: C[N]C(=O)CC(C)(C)C + [CH2]S | 355
C-C: [CH2]C(=O)N(C)CS + tert-butyl radical, C[C](C)C | 347
C-S: [CH2]N(C)C(=O)CC(C)(C)C + sulfanyl radical, [SH] | 285

CSC=CP

C-H: CSC=[C]P + hydrogen atom, [H] | 434
C-H: CS[C]=CP + hydrogen atom, [H] | 432
C-H: [CH2]SC=CP + hydrogen atom, [H] | 395
C-S: C[S] + [CH]=CP | 353
C-P: [CH]=CSC + [PH2] | 348
P-H: CSC=C[PH] + hydrogen atom, [H] | 312
C-S: methyl radical, [CH3] + PC=C[S] | 278